**Vibrations, computed (isolated molecules, harmonic)**

Cc1ccc(CC(=O)C2CCC2)cc1, C13H16O:

Frequencies (harmonic, cm-1): 32, 34, 41, 51, 68, 126, 140, 206, 258, 288, 318, 362, 383, 413, 457, 516, 590, 595, 651, 669, 725, 753, 775, 797, 827, 855, 861, 894, 929, 938, 943, 961, 965, 986, 1009, 1030, 1041, 1050, 1065, 1094, 1133, 1156, 1203, 1208, 1218, 1228, 1240, 1245, 1254, 1263, 1280, 1282, 1305, 1326, 1348, 1394, 1418, 1444, 1471, 1481, 1492, 1497, 1502, 1516, 1555, 1623, 1665, 1760, 3039, 3043, 3064, 3067, 3068, 3076, 3106, 3114, 3119, 3128, 3132, 3142, 3164, 3166, 3180, 3183
Zero-point energy: 7.005 eV
Entropy at 298.15 K (vibrations below 60 cm^-1 counted as 60): 491.0 J/(mol K)
Rotational constants (GHz): 1.221, 0.428, 0.372

Cc1ccc(CC(=O)CC#N)cc1, C11H11NO:

Frequencies (harmonic, cm-1): 28, 33, 53, 61, 69, 131, 164, 268, 311, 350, 364, 390, 414, 428, 480, 509, 547, 608, 650, 716, 752, 790, 831, 846, 858, 940, 954, 971, 978, 989, 1013, 1042, 1066, 1126, 1146, 1200, 1206, 1221, 1245, 1264, 1301, 1309, 1329, 1353, 1419, 1446, 1450, 1476, 1497, 1502, 1555, 1623, 1664, 1782, 2299, 3041, 3062, 3063, 3108, 3128, 3130, 3139, 3166, 3174, 3183, 3190
Zero-point energy: 5.232 eV
Entropy at 298.15 K (vibrations below 60 cm^-1 counted as 60): 474.6 J/(mol K)
Rotational constants (GHz): 1.396, 0.506, 0.417

Cc1ccc(CC(=O)CCl)cc1, C10H11ClO:

Frequencies (harmonic, cm-1): 22, 24, 41, 61, 71, 153, 188, 287, 321, 371, 398, 413, 447, 503, 512, 604, 650, 712, 738, 780, 814, 843, 846, 856, 950, 954, 971, 988, 1011, 1042, 1066, 1125, 1144, 1170, 1205, 1221, 1244, 1266, 1296, 1308, 1330, 1352, 1419, 1445, 1463, 1475, 1495, 1504, 1555, 1624, 1665, 1769, 3040, 3073, 3089, 3106, 3130, 3133, 3166, 3172, 3175, 3182, 3189
Zero-point energy: 5.032 eV
Entropy at 298.15 K (vibrations below 60 cm^-1 counted as 60): 465.0 J/(mol K)
Rotational constants (GHz): 1.454, 0.461, 0.389

Cc1ccc(CC(=O)Cl)cc1, C9H9ClO:

Frequencies (harmonic, cm-1): 10, 24, 41, 67, 149, 248, 304, 358, 393, 412, 439, 464, 502, 594, 650, 662, 728, 773, 830, 852, 858, 949, 962, 985, 1012, 1040, 1046, 1066, 1133, 1204, 1210, 1225, 1245, 1312, 1328, 1351, 1419, 1446, 1476, 1497, 1502, 1556, 1626, 1665, 1841, 3041, 3074, 3109, 3130, 3138, 3170, 3173, 3186, 3191
Zero-point energy: 4.257 eV
Entropy at 298.15 K (vibrations below 60 cm^-1 counted as 60): 435.5 J/(mol K)
Rotational constants (GHz): 2.068, 0.511, 0.466

Cc1ccc(CC(=O)N(C)C)cc1, C11H15NO:

Frequencies (harmonic, cm-1): 21, 27, 38, 73, 80, 99, 137, 163, 227, 258, 300, 347, 371, 414, 414, 447, 470, 511, 597, 653, 689, 712, 764, 792, 827, 858, 864, 951, 968, 992, 1006, 1012, 1041, 1065, 1085, 1128, 1132, 1146, 1179, 1205, 1220, 1239, 1245, 1298, 1308, 1331, 1353, 1418, 1435, 1441, 1451, 1474, 1493, 1494, 1497, 1502, 1510, 1514, 1552, 1555, 1622, 1665, 1714, 3020, 3023, 3039, 3065, 3082, 3087, 3105, 3116, 3127, 3161, 3168, 3176, 3179, 3180, 3184
Zero-point energy: 6.516 eV
Entropy at 298.15 K (vibrations below 60 cm^-1 counted as 60): 493.7 J/(mol K)
Rotational constants (GHz): 1.652, 0.424, 0.417

N#CC(=O)CCC(=O)O, C5H5NO3:

Frequencies (harmonic, cm-1): 32, 55, 88, 148, 231, 260, 289, 397, 508, 541, 551, 590, 640, 654, 769, 826, 963, 993, 1058, 1112, 1170, 1219, 1264, 1326, 1402, 1439, 1448, 1463, 1773, 1820, 2269, 3054, 3077, 3103, 3129, 3771
Zero-point energy: 2.692 eV
Entropy at 298.15 K (vibrations below 60 cm^-1 counted as 60): 396.5 J/(mol K)
Rotational constants (GHz): 4.136, 0.853, 0.844